# Torsional energies (computed, gas phase, the rest relaxed at each angle, atoms numbered as in the SMILES, hydrogens last, from a machine-learned potential, ±0.4 kJ/mol)

## CC(C)(C)CCCl

C2-C5-C6-Cl7 angle (degrees)  energy (kJ/mol)
0                             34
30                            23
60                            7
90                            6
120                           12
150                           6
180                           0
210                           6
240                           12
270                           6
300                           7
330                           23

## CCN=C=O

C1-C2-N3-C4 angle (degrees)  energy (kJ/mol)
0                            0
30                           0
60                           0
90                           1
120                          1
150                          2
180                          2
210                          2
240                          1
270                          1
300                          0
330                          0